Electron affinities of radicals (computed, gas phase, 298.15 K, ±2 kJ/mol):

radical: anion; electron affinity (kJ/mol)
C=CCOC=Cc1ccc([NH])cc1: C=CCOC=Cc1ccc([NH-])cc1; 162